# Torsional profiles, calculated (gas phase, the rest relaxed at each angle, atoms numbered as in the SMILES, hydrogens last, from a machine-learned potential, ±0.1 kcal/mol)

## O=C=NCS

C2-N3-C4-S5 angle (degrees)  torsional energy (kcal/mol)
0                            0.1
30                           0.0
60                           0.2
90                           0.7
120                          1.4
150                          1.8
180                          2.0
210                          1.8
240                          1.4
270                          0.7
300                          0.2
330                          0.0

## N#Cc1ccc([C@H]2CC[C@@H]([SiH3])CC2)cc1

C5-C6-C7-C8 angle (degrees)  torsional energy (kcal/mol)
0                            1.5
30                           2.2
60                           0.8
90                           0.2
120                          0.0
150                          1.0
180                          1.6
210                          2.1
240                          0.9
270                          0.2
300                          0.0
330                          1.1